# Enthalpies of homolysis of O=[N+]([O-])CF (calculated, isolated molecules, 298.15 K, ±0.4 kcal/mol)

{"bond": "C-F", "radicals_formed": "[CH2][N+](=O)[O-] + [F]", "enthalpy_of_homolysis_kcal_per_mol": 108.8}
{"bond": "C-H", "radicals_formed": "O=[N+]([O-])[CH]F + [H]", "enthalpy_of_homolysis_kcal_per_mol": 98.8}
{"bond": "C-N", "radicals_formed": "O=[N+][O-] + [CH2]F", "enthalpy_of_homolysis_kcal_per_mol": 59.0}